Computed conformers (gas phase, atoms numbered as in the SMILES, hydrogens last, ±0.4 kJ/mol)

O=C(O)C/C=C/[C@H]1C[C@H]1[SiH3]

| conformer | shape | energy above the lowest (kJ/mol) |
| --- | --- | --- |
| 1 | O1-C2-O3-H11 1°; O1-C2-C4-C5 16°; C2-C4-C5-C6 126°; C5-C6-C7-C8 23° | 0.0 |
| 2 | O1-C2-O3-H11 0°; O1-C2-C4-C5 -14°; C2-C4-C5-C6 -132°; C5-C6-C7-C8 17° | 0.4 |
| 3 | O1-C2-O3-H11 1°; O1-C2-C4-C5 -125°; C2-C4-C5-C6 114°; C5-C6-C7-C8 20° | 1.0 |
| 4 | O1-C2-O3-H11 0°; O1-C2-C4-C5 -10°; C2-C4-C5-C6 -127°; C5-C6-C7-C8 -147° | 5.7 |

O=C(O)C/C=C/[C@H]1C[C@@H]1[SiH3]

| conformer | shape | energy above the lowest (kJ/mol) |
| --- | --- | --- |
| 1 | O1-C2-O3-H11 -1°; O1-C2-C4-C5 -11°; C2-C4-C5-C6 -127°; C5-C6-C7-C8 -93° | 0.0 |
| 2 | O1-C2-O3-H11 1°; O1-C2-C4-C5 15°; C2-C4-C5-C6 126°; C5-C6-C7-C8 23° | 0.3 |
| 3 | O1-C2-O3-H11 0°; O1-C2-C4-C5 13°; C2-C4-C5-C6 130°; C5-C6-C7-C8 -90° | 1.1 |
| 4 | O1-C2-O3-H11 0°; O1-C2-C4-C5 -12°; C2-C4-C5-C6 -129°; C5-C6-C7-C8 20° | 1.3 |
| 5 | O1-C2-O3-H11 0°; O1-C2-C4-C5 125°; C2-C4-C5-C6 -117°; C5-C6-C7-C8 -92° | 1.8 |

O=C[C@H]1C[C@H]1/C=C/Br

| conformer | shape | energy above the lowest (kJ/mol) |
| --- | --- | --- |
| 1 | O1-C2-C3-C4 149°; C4-C5-C6-C7 -152° | 0.0 |
| 2 | O1-C2-C3-C4 147°; C4-C5-C6-C7 -29° | 0.9 |
| 3 | O1-C2-C3-C4 -9°; C4-C5-C6-C7 -6° | 1.6 |
| 4 | O1-C2-C3-C4 153°; C4-C5-C6-C7 115° | 4.9 |

O=C[C@H]1C[C@@H]1/C=C/Br

| conformer | shape | energy above the lowest (kJ/mol) |
| --- | --- | --- |
| 1 | O1-C2-C3-C4 -28°; C4-C5-C6-C7 150° | 0.0 |
| 2 | O1-C2-C3-C4 -32°; C4-C5-C6-C7 24° | 3.7 |
| 3 | O1-C2-C3-C4 147°; C4-C5-C6-C7 26° | 6.3 |
| 4 | O1-C2-C3-C4 147°; C4-C5-C6-C7 -97° | 7.5 |